Calculated bonds broken and formed (isolated molecules, 298.15 K, bond dissociation enthalpies in kJ/mol, machine-learned potential, ±2 kJ/mol):

C#Cc1ccnc(C)n1 + O -> C#Cc1cc(O)nc(C)n1 + [H][H]
Broken: C-H in C#Cc1ccnc(C)n1 445.6, O-H in O 496.4
Formed: C-O in C#Cc1cc(O)nc(C)n1 485.3, H-H in [H][H] 435.4
ΔH = 942.0 - 920.7 = 21.3 kJ/mol